Isomers (computed, isolated molecules, 298.15 K, ±0.2 kcal/mol):

C4H9NO3SSi

isomer: relative enthalpy (kcal/mol)
CS(=O)(=O)[C@H]1C(=O)N[C@@H]1[SiH3]: 0.0
CS(=O)(=O)[C@H]1C(=O)N[C@H]1[SiH3]: 1.2

C13H11NO2

c1ccc(O[C@H]2O[C@@H]2c2ccncc2)cc1: 0.0
c1ccc(O[C@H]2O[C@H]2c2ccncc2)cc1: 0.5